## Bonds broken and formed (computed, gas phase, 298.15 K, bond dissociation enthalpies in kcal/mol, ±0.5 kcal/mol)

OC1CNCSC1 + C → CO + C1CNCSC1
Broken: O-C in OC1CNCSC1 96.9, C-H in C 104.7
Formed: O-C in CO 91.8, C-H in C1CNCSC1 98.7
ΔH = 201.6 - 190.5 = 11.1 kcal/mol